Bond lengths and angles (computed, isolated molecules, atoms numbered as in the SMILES, hydrogens last)

**C=C[C@H](OC(=O)CC1CC1)B(O)O**

| bond | length (Å) |
| --- | --- |
| C1=C2 | 1.333 |
| C2-C3 | 1.496 |
| C3-O4 | 1.453 |
| O4-C5 | 1.338 |
| C5=O6 | 1.210 |
| C5-C7 | 1.502 |
| C7-C8 | 1.511 |
| C8-C9 | 1.502 |
| C9-C10 | 1.506 |
| C3-B11 | 1.600 |
| B11-O12 | 1.359 |
| B11-O13 | 1.360 |
| C10-C8 | 1.500 |

| angle | value (degrees) |
| --- | --- |
| C1-C2-C3 | 123.5 |
| C2-C3-O4 | 110.1 |
| C2-C3-B11 | 113.6 |
| O4-C3-B11 | 111.2 |
| C3-O4-C5 | 113.9 |
| O4-C5-O6 | 122.8 |
| O4-C5-C7 | 111.8 |
| O6-C5-C7 | 125.4 |
| C5-C7-C8 | 110.5 |
| C7-C8-C9 | 118.5 |
| C7-C8-C10 | 119.2 |
| C9-C8-C10 | 60.2 |
| C8-C9-C10 | 59.8 |
| C9-C10-C8 | 60.0 |

**CC(=O)NCC(=O)O/N=C\F**

| bond | length (Å) |
| --- | --- |
| C1-C2 | 1.507 |
| C2=O3 | 1.219 |
| C2-N4 | 1.356 |
| N4-C5 | 1.435 |
| C5-C6 | 1.505 |
| C6=O7 | 1.193 |
| C6-O8 | 1.365 |
| O8-N9 | 1.404 |
| N9=C10 | 1.264 |
| C10-F11 | 1.320 |

| angle | value (degrees) |
| --- | --- |
| C1-C2-O3 | 122.6 |
| C1-C2-N4 | 116.0 |
| O3-C2-N4 | 121.4 |
| C2-N4-C5 | 120.2 |
| N4-C5-C6 | 108.6 |
| C5-C6-O7 | 126.0 |
| C5-C6-O8 | 108.4 |
| O7-C6-O8 | 125.7 |
| C6-O8-N9 | 111.7 |
| O8-N9-C10 | 110.1 |
| N9-C10-F11 | 125.3 |

**OCC[C@H]1[C@H]2CSCC[C@@]23C[C@@H](CSc2nccnn2)CC[C@]13S**

| bond | length (Å) |
| --- | --- |
| O1-C2 | 1.426 |
| C2-C3 | 1.513 |
| C3-C4 | 1.515 |
| C4-C5 | 1.567 |
| C5-C6 | 1.498 |
| C6-S7 | 1.862 |
| S7-C8 | 1.872 |
| C8-C9 | 1.574 |
| C9-C10 | 1.530 |
| C10-C11 | 1.527 |
| C11-C12 | 1.556 |
| C12-C13 | 1.528 |
| C13-S14 | 1.812 |
| S14-C15 | 1.748 |
| C15:N16 | 1.346 |
| N16:C17 | 1.318 |
| C17:C18 | 1.396 |
| C18:N19 | 1.325 |
| N19:N20 | 1.333 |
| C12-C21 | 1.556 |
| C21-C22 | 1.545 |
| C22-C23 | 1.510 |
| C23-S24 | 1.857 |
| C23-C4 | 1.552 |
| C10-C5 | 1.564 |
| N20:C15 | 1.333 |
| C23-C10 | 1.555 |

| angle | value (degrees) |
| --- | --- |
| O1-C2-C3 | 108.7 |
| C2-C3-C4 | 113.8 |
| C3-C4-C5 | 121.1 |
| C3-C4-C23 | 125.3 |
| C5-C4-C23 | 88.4 |
| C4-C5-C6 | 136.7 |
| C4-C5-C10 | 89.0 |
| C6-C5-C10 | 111.7 |
| C5-C6-S7 | 100.3 |
| C6-S7-C8 | 106.2 |
| S7-C8-C9 | 120.9 |
| C8-C9-C10 | 104.7 |
| C9-C10-C11 | 105.6 |
| C9-C10-C5 | 99.5 |

**OCC[C@H]1[C@H]2CSCC[C@@]23C[C@@H](CSc2nccnn2)CC[C@@]13S**

| bond | length (Å) |
| --- | --- |
| O1-C2 | 1.415 |
| C2-C3 | 1.520 |
| C3-C4 | 1.521 |
| C4-C5 | 1.552 |
| C5-C6 | 1.504 |
| C6-S7 | 1.830 |
| S7-C8 | 1.831 |
| C8-C9 | 1.536 |
| C9-C10 | 1.523 |
| C10-C11 | 1.533 |
| C11-C12 | 1.538 |
| C12-C13 | 1.533 |
| C13-S14 | 1.812 |
| S14-C15 | 1.746 |
| C15:N16 | 1.350 |
| N16:C17 | 1.315 |
| C17:C18 | 1.401 |
| C18:N19 | 1.321 |
| N19:N20 | 1.335 |
| C12-C21 | 1.541 |
| C21-C22 | 1.525 |
| C22-C23 | 1.528 |
| C23-S24 | 1.822 |
| C23-C4 | 1.581 |
| C10-C5 | 1.535 |
| N20:C15 | 1.332 |
| C23-C10 | 1.573 |

| angle | value (degrees) |
| --- | --- |
| O1-C2-C3 | 111.8 |
| C2-C3-C4 | 113.8 |
| C3-C4-C5 | 117.7 |
| C3-C4-C23 | 119.8 |
| C5-C4-C23 | 86.7 |
| C4-C5-C6 | 129.8 |
| C4-C5-C10 | 91.0 |
| C6-C5-C10 | 114.2 |
| C5-C6-S7 | 105.9 |
| C6-S7-C8 | 104.4 |
| S7-C8-C9 | 117.2 |
| C8-C9-C10 | 108.5 |
| C9-C10-C11 | 110.6 |
| C9-C10-C5 | 109.7 |

**CC(=O)[C@H]1OC[C@]2(C=O)NCO[C@]12C**

| bond | length (Å) |
| --- | --- |
| C1-C2 | 1.501 |
| C2=O3 | 1.210 |
| C2-C4 | 1.518 |
| C4-O5 | 1.416 |
| O5-C6 | 1.416 |
| C6-C7 | 1.532 |
| C7-C8 | 1.505 |
| C8=O9 | 1.206 |
| C7-N10 | 1.447 |
| N10-C11 | 1.443 |
| C11-O12 | 1.426 |
| O12-C13 | 1.410 |
| C13-C14 | 1.513 |
| C13-C4 | 1.554 |
| C13-C7 | 1.591 |

| angle | value (degrees) |
| --- | --- |
| C1-C2-O3 | 123.1 |
| C1-C2-C4 | 118.1 |
| O3-C2-C4 | 118.8 |
| C2-C4-O5 | 110.6 |
| C2-C4-C13 | 114.8 |
| O5-C4-C13 | 105.4 |
| C4-O5-C6 | 105.4 |
| O5-C6-C7 | 105.8 |
| C6-C7-C8 | 110.9 |
| C6-C7-N10 | 113.8 |
| C6-C7-C13 | 103.3 |
| C8-C7-N10 | 111.3 |
| C8-C7-C13 | 112.0 |
| N10-C7-C13 | 105.0 |

**CC(=O)[C@H]1OC[C@]2(C=O)NCO[C@@]12C**

| bond | length (Å) |
| --- | --- |
| C1-C2 | 1.504 |
| C2=O3 | 1.208 |
| C2-C4 | 1.527 |
| C4-O5 | 1.433 |
| O5-C6 | 1.450 |
| C6-C7 | 1.519 |
| C7-C8 | 1.538 |
| C8=O9 | 1.209 |
| C7-N10 | 1.447 |
| N10-C11 | 1.497 |
| C11-O12 | 1.443 |
| O12-C13 | 1.414 |
| C13-C14 | 1.530 |
| C13-C4 | 1.526 |
| C13-C7 | 1.530 |

| angle | value (degrees) |
| --- | --- |
| C1-C2-O3 | 123.1 |
| C1-C2-C4 | 114.3 |
| O3-C2-C4 | 122.5 |
| C2-C4-O5 | 113.8 |
| C2-C4-C13 | 117.0 |
| O5-C4-C13 | 102.0 |
| C4-O5-C6 | 112.4 |
| O5-C6-C7 | 101.2 |
| C6-C7-C8 | 105.5 |
| C6-C7-N10 | 129.0 |
| C6-C7-C13 | 98.8 |
| C8-C7-N10 | 109.6 |
| C8-C7-C13 | 114.1 |
| N10-C7-C13 | 99.3 |